Relaxed molecules: calculated positions (bohr); atoms in no particular order

32
C8H19NO3Si
C -4.111 2.381 3.663
H 5.812 -4.211 1.357
H 6.617 -0.742 -4.593
O -1.332 -1.336 -2.542
H 7.527 -1.360 1.324
C 5.633 -2.160 1.472
H 5.123 -3.718 -4.466
H 2.482 3.103 1.124
H 4.901 -1.696 3.343
C -3.704 -2.512 -2.613
C 4.817 -1.691 -4.261
H -2.450 2.356 0.155
H 0.464 -4.476 -1.023
O -5.144 -2.122 -0.437
H 1.827 3.307 -2.153
H -3.492 -4.557 -2.780
C -5.905 0.422 -0.115
H -0.432 -2.168 1.195
H 4.958 3.556 -1.048
C 0.337 -2.428 -0.710
Si 3.539 -0.907 -1.075
O -5.862 1.708 4.986
H -7.560 0.397 1.094
H -0.412 2.343 5.233
H -4.655 -1.726 -4.267
N -4.048 1.969 1.108
H -2.394 4.753 6.405
H -1.008 5.041 3.351
C 3.161 2.588 -0.753
H -6.357 1.232 -1.958
H 3.502 -1.096 -5.731
C -1.835 3.741 4.713

Bonds of each atom but hydrogen, with their lengths:
C1: O22 2.295, N26 2.589, C32 2.852
O4: C10 2.648, C20 2.708
C6: H2 2.062, H5 2.061, H9 2.062, Si21 3.527
C10: O4 2.648, O14 2.638, H16 2.063, H25 2.063
C11: H3 2.062, H7 2.060, Si21 3.521, H31 2.060
O14: C10 2.638, C17 2.675
C17: O14 2.675, H23 2.050, N26 2.709, H30 2.063
C20: O4 2.708, H13 2.076, H18 2.071, Si21 3.564
Si21: C6 3.527, C11 3.521, C20 3.564, C29 3.530
O22: C1 2.295
N26: C1 2.589, H12 1.900, C17 2.709
C29: H8 2.061, H15 2.063, H19 2.062, Si21 3.530
C32: C1 2.852, H24 2.061, H27 2.049, H28 2.056

Double bond: C1=O22

SMILES: CC(=O)NCOCOC[Si](C)(C)C

Atoms in the order of the SMILES: C32, C1, O22, N26, C17, O14, C10, O4, C20, Si21, C11, C29, C6


20
C10H8O2
C 1.836 -1.924 -4.960
H 3.570 -0.895 -5.412
C 2.921 -6.766 -4.119
H -5.475 5.761 3.438
C -2.670 3.865 5.773
H 3.343 -8.698 -3.782
C 0.614 -0.595 -2.704
O -1.155 0.826 -3.069
H 2.209 -0.671 3.631
O -0.804 2.194 5.310
C -0.832 1.701 2.752
C 1.754 -1.078 -0.226
H 3.306 -2.406 -0.217
H -3.183 3.052 -0.328
C -3.912 4.475 3.611
H 0.557 -1.718 -6.555
C 1.094 -0.064 2.023
C 2.440 -4.576 -4.517
C -2.730 3.076 1.645
H -2.888 4.441 7.710

Bonds of each atom but hydrogen, with their lengths:
C1: H2 2.066, C7 2.889, H16 2.055, C18 2.756
C3: H6 2.006, C18 2.277
C5: O10 2.547, C15 2.567, H20 2.033
C7: C1 2.889, O8 2.298, C12 2.770
O8: C7 2.298
O10: C5 2.547, C11 2.605
C11: O10 2.605, C17 2.712, C19 2.592
C12: C7 2.770, H13 2.043, C17 2.554
C15: H4 2.031, C5 2.567, C19 2.687
C17: H9 2.049, C11 2.712, C12 2.554
C18: C1 2.756, C3 2.277
C19: C11 2.592, H14 2.024, C15 2.687

Double bonds: C7=O8, C12=C17
Triple bond: C3#C18
Aromatic bonds: C5:O10, C5:C15, O10:C11, C11:C19, C15:C19

C12=C17 Z: C7 and C11 on the same side

SMILES: C#CCC(=O)/C=C\c1ccco1

Atoms in the order of the SMILES: C3, C18, C1, C7, O8, C12, C17, C11, C19, C15, C5, O10